## Isomers of C11H13NO3 (computed, gas phase, 298.15 K, machine-learned potential, ±1 kJ/mol)

| isomer | ΔH relative to the lowest isomer listed (kJ/mol) |
| --- | --- |
| CO/C(CC=O)=N\COc1ccccc1 | 22.7 |
| CO/C(CC=O)=N/COc1ccccc1 | 0.0 |